**Reaction energies, calculated (gas phase, 298.15 K, from a machine-learned potential, ±0.6 kcal/mol)**

| reaction | type | ΔH (kcal/mol) | ΔG (kcal/mol) |
| --- | --- | --- | --- |
| CC(=O)Nc1ccc2c(C(C)(C)C)c[nH]c2c1 + C (methane) → CC (ethane) + CC(C)(C)c1c[nH]c2cc(NC=O)ccc12 | exchange of groups with methane | 8.5 | 8.3 |
| CSCC(N)CC(N)=O + ClCl (chlorine) → CSCC(N)(Cl)CC(N)=O + Cl (hydrogen chloride) | chlorination of a saturated carbon | -34.4 | -33.2 |
| O=CC1CN(Br)CCO1 + C#N (hydrogen cyanide) → N#CC(O)C1CN(Br)CCO1 | addition of hydrogen cyanide to the carbonyl group | -15.1 | -3.5 |
| O=CC1CCN(F)C1 + ClCl (chlorine) → O=CC1CC(Cl)N(F)C1 + Cl (hydrogen chloride) | chlorination of a saturated carbon | -28.8 | -28.0 |
| O=CC=CC=NOC(F)(F)F + O (water) → OC(O)C=CC=NOC(F)(F)F | hydration of the carbonyl group | -4.8 | 6.6 |
| CC(OO)c1ccc(N)cc1 + C (methane) → CC (ethane) + Nc1ccc(COO)cc1 | exchange of groups with methane | 6.8 | 5.7 |
| O=C(CBr)c1cccc(S)c1 + [H][H] (hydrogen) → OC(CBr)c1cccc(S)c1 | hydrogenation of the C=O bond | -16.8 | -8.2 |
| OCCc1ccc(Br)o1 → C=Cc1ccc(Br)o1 + O (water) | loss of water | 6.5 | -4.5 |